## Reaction enthalpies from bond strengths (calculated, gas phase, 298.15 K, bond dissociation enthalpies in kJ/mol, ±2 kJ/mol)

COC1CCCC(NC(C)=O)O1 + C (methane) → COC1CCCC(C)O1 + CC(N)=O (acetamide)
Broken: C-N in COC1CCCC(NC(C)=O)O1 399.9, C-H in C (methane) 438.0
Formed: C-C in COC1CCCC(C)O1 374.3, N-H in CC(N)=O (acetamide) 466.9
ΔH = 837.9 - 841.2 = -3.3 kJ/mol